# Proton affinities (computed, isolated molecules, 298.15 K, ±0.5 kcal/mol)

## CSC1CN(C)CCO1

ion formed	atom	proton affinity (kcal/mol)
CSC1C[NH+](C)CCO1	N	224.5
C[SH+]C1CN(C)CCO1	S	208.7
CSC1CN(C)CC[OH+]1	O	199.4

## CCOc1ncc[nH]1

ion formed	atom	proton affinity (kcal/mol)
CCOc1[nH]cc[nH+]1	N	228.5
CC[OH+]c1ncc[nH]1	O	181.2

## CCCN=CCC1CC1

ion formed	atom	proton affinity (kcal/mol)
CCC[NH+]=CCC1CC1	N	231.8